Conformers of O=C(O)/N=C\C=C/Cl (calculated, gas phase, atoms numbered as in the SMILES, hydrogens last, ±0.4 kJ/mol)

conformer: shape | energy above the lowest (kJ/mol)
- 1: O1-C2-O3-H9 1°; O1-C2-N4-C5 74°; N4-C5-C6-C7 178° | 0.00
- 2: O1-C2-O3-H9 -174°; O1-C2-N4-C5 -50°; N4-C5-C6-C7 -179° | 5.42
- 3: O1-C2-O3-H9 -4°; O1-C2-N4-C5 55°; N4-C5-C6-C7 51° | 20.12
- 4: O1-C2-O3-H9 175°; O1-C2-N4-C5 50°; N4-C5-C6-C7 52° | 25.69